Hydrogenation of the C=O bond with [H][H] by substituent (calculated, isolated molecules, 298.15 K, machine-learned potential, ±0.6 kcal/mol)

substituent,molecule,product,reaction enthalpy (kcal/mol)
phenoxy,O=C(O)CC(=O)C(O)Oc1ccccc1,O=C(O)CC(O)C(O)Oc1ccccc1,-21.2
chloro,O=C(O)CC(=O)C(O)Cl,O=C(O)CC(O)C(O)Cl,-19.0
H,O=C(O)CC(=O)CO,O=C(O)CC(O)CO,-18.9
difluoromethyl,O=C(O)CC(=O)C(O)C(F)F,O=C(O)CC(O)C(O)C(F)F,-18.0
4-(trifluoromethyl)phenyl,O=C(O)CC(=O)C(O)c1ccc(C(F)(F)F)cc1,O=C(O)CC(O)C(O)c1ccc(C(F)(F)F)cc1,-17.4